**Reaction energies, computed (isolated molecules, 298.15 K, machine-learned potential, ±3 kJ/mol)**

reaction	reaction enthalpy (kJ/mol)
C#CC1CCC=CC1Oc1ccccc1 + hydrogen chloride (Cl) -> C#CC1CCC(Cl)CC1Oc1ccccc1	-68
C#CCC1C=CCCC1CCl + hydrogen bromide (Br) -> C#CCC1C(Br)CCCC1CCl	-73
C#CCC1C=CCCC1N(C)C + hydrogen bromide (Br) -> C#CCC1CC(Br)CCC1N(C)C	-76